Calculated enthalpies of isomers (gas phase, 298.15 K, ±0.3 kcal/mol):

C15H19NO

isomer: relative enthalpy (kcal/mol)
C=CC[C@H](C=C)N/C=C/c1ccc(OC)cc1: 0.1
C=CC[C@H](C=C)N/C=C\c1ccc(OC)cc1: 0.0

C7H16OSSi

C[Si](C)(C)[C@H]1CC[C@@H](O)S1: 0.0
CC(=O)CSC[Si](C)(C)C: 2.6
CCOC(=S)C[Si](C)(C)C: 5.2

C7H17FN6OSi

CNN[C@H](F)[Si@@](C)(CCO)Cn1cnnn1: 0.0
CNN[C@H](F)[Si@](C)(CCO)Cn1cnnn1: 1.4

C15H24N6O3

CC(C)[C@H]1CCC[C@H](/N=C/[C@]2(NC(=O)c3nn[nH]n3)CCOC2)O1: 0.0
CC(C)[C@H]1CCC[C@H](/N=C/[C@@]2(NC(=O)c3nn[nH]n3)CCOC2)O1: 0.9
CC(C)[C@H]1CCC[C@H](/N=C\[C@@]2(NC(=O)c3nn[nH]n3)CCOC2)O1: 6.9
CC(C)[C@H]1CCC[C@H](/N=C\[C@]2(NC(=O)c3nn[nH]n3)CCOC2)O1: 9.2